**Bond dissociation enthalpies (calculated, isolated molecules, 298.15 K, some bonds left out, machine-learned potential, ±2 kJ/mol)**

CN(C)c1nccs1

bond: radicals formed | bond dissociation enthalpy (kJ/mol)
C-H: CN(C)c1nc[c]s1 + hydrogen atom, [H] | 496.5
C-H: CN(C)c1n[c]cs1 + hydrogen atom, [H] | 475.9
C-N: C[N]C + [c]1nccs1 | 415.7
C-H: [CH2]N(C)c1nccs1 + hydrogen atom, [H] | 381.3

C=Cc1nc(F)cc(CN)n1

C-F: C=Cc1n[c]cc(CN)n1 + fluorine atom, [F] | 529.0
C-H: C=Cc1nc(F)[c]c(CN)n1 + hydrogen atom, [H] | 488.5
C-C: vinyl radical, [CH]=C + NCc1cc(F)n[c]n1 | 484.2
C-H: [CH]=Cc1nc(F)cc(CN)n1 + hydrogen atom, [H] | 472.7
C-H: C=[C]c1nc(F)cc(CN)n1 + hydrogen atom, [H] | 471.5
N-H: C=Cc1nc(F)cc(C[NH])n1 + hydrogen atom, [H] | 417.4
C-C: C=Cc1n[c]cc(F)n1 + [CH2]N | 393.4
C-N: [CH2]c1cc(F)nc(C=C)n1 + amino radical, [NH2] | 319.8
C-H: C=Cc1nc(F)cc([CH]N)n1 + hydrogen atom, [H] | 317.1

O=P(O)(O)OCC(O)CCc1ccccc1

O-P: O=[P](O)OCC(O)CCc1ccccc1 + hydroxyl radical, [OH] | 521.3
O-H: [O]P(=O)(O)OCC(O)CCc1ccccc1 + hydrogen atom, [H] | 485.5
O-P: O=[P](O)O + [O]CC(O)CCc1ccccc1 | 479.2
C-H: O=P(O)(O)OCC(O)CCc1cc[c]cc1 + hydrogen atom, [H] | 473.0
C-H: O=P(O)(O)OCC(O)CCc1c[c]ccc1 + hydrogen atom, [H] | 471.4
C-H: O=P(O)(O)OCC(O)CCc1[c]cccc1 + hydrogen atom, [H] | 471.0
O-H: [O]C(CCc1ccccc1)COP(=O)(O)O + hydrogen atom, [H] | 453.9
C-C: [CH2]CC(O)COP(=O)(O)O + phenyl radical, [c]1ccccc1 | 427.3
C-H: O=P(O)(O)O[CH]C(O)CCc1ccccc1 + hydrogen atom, [H] | 415.5
C-H: O=P(O)(O)OCC(O)[CH]Cc1ccccc1 + hydrogen atom, [H] | 414.9
C-O: [O]P(=O)(O)O + [CH2]C(O)CCc1ccccc1 | 404.6
C-O: O=P(O)(O)OC[CH]CCc1ccccc1 + hydroxyl radical, [OH] | 403.6
C-H: O=P(O)(O)OC[C](O)CCc1ccccc1 + hydrogen atom, [H] | 389.8
C-C: [CH2]OP(=O)(O)O + O[CH]CCc1ccccc1 | 379.1
C-H: O=P(O)(O)OCC(O)C[CH]c1ccccc1 + hydrogen atom, [H] | 369.8
C-C: O=P(O)(O)OC[CH]O + [CH2]Cc1ccccc1 | 354.2
C-C: [CH2]C(O)COP(=O)(O)O + benzyl radical, [CH2]c1ccccc1 | 324.4

C=C(COC=C[Si](C)(C)C)OC(C)=O

C-H: [CH]=C(COC=C[Si](C)(C)C)OC(C)=O + hydrogen atom, [H] | 479.6
C-H: C=C(CO[C]=C[Si](C)(C)C)OC(C)=O + hydrogen atom, [H] | 446.2
C-Si: [CH]=COCC(=C)OC(C)=O + C[Si](C)C | 442.9
C-H: C=C(COC=[C][Si](C)(C)C)OC(C)=O + hydrogen atom, [H] | 433.9
C-H: [CH2][Si](C)(C)C=COCC(=C)OC(C)=O + hydrogen atom, [H] | 425.0
C-C: C=[C]OC(C)=O + [CH2]OC=C[Si](C)(C)C | 417.5
C-O: C=C(C[O])OC(C)=O + [CH]=C[Si](C)(C)C | 415.7
C-H: [CH2]C(=O)OC(=C)COC=C[Si](C)(C)C + hydrogen atom, [H] | 412.4
C-O: C=[C]COC=C[Si](C)(C)C + CC([O])=O | 412.2
C-C: C=C(COC=C[Si](C)(C)C)O[C]=O + methyl radical, [CH3] | 390.9
C-Si: C=C(COC=C[Si](C)C)OC(C)=O + methyl radical, [CH3] | 382.7
C-H: C=C([CH]OC=C[Si](C)(C)C)OC(C)=O + hydrogen atom, [H] | 356.1
C-O: C=C([O])COC=C[Si](C)(C)C + acetyl radical, C[C]=O | 301.0
C-O: [CH2]C(=C)OC(C)=O + C[Si](C)(C)C=C[O] | 214.3